Geometry (calculated, isolated molecules, Å, at the energy minimum)

CC/C=C\c1cccc(CO)c1, C11H14O

Rotational constants (GHz): 1.262, 0.618, 0.439

26
C11H14O
C -1.955 -1.791 2.003
C -0.659 -2.167 1.286
C 0.555 -1.640 1.987
C 1.373 -0.659 1.580
C 1.256 0.157 0.359
C 2.409 0.481 -0.358
C 2.336 1.246 -1.517
C 1.111 1.720 -1.966
C -0.052 1.431 -1.250
C -1.379 1.963 -1.722
O -1.646 1.642 -3.080
C 0.030 0.653 -0.100
H -2.819 -2.228 1.504
H -1.945 -2.148 3.033
H -2.087 -0.710 2.034
H -0.584 -3.256 1.248
H -0.683 -1.816 0.255
H 0.803 -2.128 2.923
H 2.247 -0.452 2.189
H 3.368 0.119 -0.009
H 3.239 1.477 -2.066
H 1.046 2.315 -2.867
H -2.174 1.594 -1.068
H -1.390 3.051 -1.678
H -1.531 0.695 -3.184
H -0.871 0.452 0.464

CC/C=C\c1cccc(S)c1, C10H12S

Rotational constants (GHz): 1.281, 0.656, 0.451

23
C10H12S
C 2.061 2.350 0.047
C 1.620 1.312 -0.985
C 0.239 1.575 -1.499
C -0.872 0.860 -1.271
C -1.002 -0.344 -0.432
C -1.802 -1.403 -0.873
C -1.938 -2.550 -0.103
C -1.296 -2.657 1.124
C -0.516 -1.599 1.586
S 0.256 -1.779 3.162
C -0.374 -0.450 0.811
H 1.416 2.328 0.925
H 2.011 3.356 -0.370
H 3.086 2.169 0.369
H 2.310 1.346 -1.831
H 1.686 0.310 -0.564
H 0.139 2.439 -2.147
H -1.779 1.166 -1.779
H -2.307 -1.325 -1.826
H -2.551 -3.367 -0.457
H -1.410 -3.550 1.725
H 0.816 -0.567 3.199
H 0.205 0.382 1.186

CC/C=C\c1cccc(SC)c1, C11H14S

Rotational constants (GHz): 0.981, 0.638, 0.403

26
C11H14S
C -2.976 -0.399 -0.253
C -1.940 -1.323 0.385
C -1.514 -0.851 1.742
C -0.323 -0.351 2.099
C 0.841 -0.113 1.227
C 2.122 -0.402 1.698
C 3.231 -0.189 0.886
C 3.082 0.323 -0.393
C 1.806 0.643 -0.869
S 1.716 1.315 -2.492
C -0.051 1.525 -2.734
C 0.697 0.429 -0.056
H -3.304 -0.786 -1.217
H -2.569 0.601 -0.407
H -3.852 -0.299 0.387
H -1.075 -1.430 -0.268
H -2.379 -2.317 0.493
H -2.259 -0.950 2.525
H -0.170 -0.120 3.147
H 2.246 -0.803 2.695
H 4.221 -0.424 1.253
H 3.946 0.486 -1.022
H -0.576 0.576 -2.653
H -0.466 2.246 -2.033
H -0.164 1.908 -3.745
H -0.290 0.704 -0.393

CC/C=C/c1cccc([N+](=O)[O-])c1, C10H11NO2

Rotational constants (GHz): 1.439, 0.389, 0.314

24
C10H11NO2
C -2.929 -2.018 -2.009
C -1.723 -1.205 -2.473
C -0.822 -0.839 -1.337
C -0.525 0.419 -0.994
C 0.338 0.838 0.117
C 0.400 2.192 0.459
C 1.193 2.641 1.510
C 1.949 1.744 2.249
C 1.887 0.404 1.896
N 2.689 -0.564 2.660
O 3.345 -0.138 3.599
O 2.650 -1.735 2.313
C 1.109 -0.066 0.854
H -2.613 -2.935 -1.512
H -3.532 -1.447 -1.305
H -3.559 -2.294 -2.853
H -2.052 -0.298 -2.981
H -1.158 -1.791 -3.202
H -0.416 -1.666 -0.764
H -0.962 1.228 -1.570
H -0.186 2.902 -0.109
H 1.221 3.693 1.753
H 2.575 2.056 3.070
H 1.122 -1.121 0.630

CC/C=C\c1cccc([N+](=O)[O-])c1, C10H11NO2

Rotational constants (GHz): 1.116, 0.584, 0.397

24
C10H11NO2
C -2.492 1.175 1.635
C -1.389 1.843 0.814
C -0.068 1.822 1.517
C 1.013 1.088 1.219
C 1.150 0.106 0.132
C 2.363 0.016 -0.561
C 2.540 -0.894 -1.595
C 1.511 -1.754 -1.958
C 0.323 -1.671 -1.251
N -0.774 -2.585 -1.603
O -1.806 -2.510 -0.954
O -0.587 -3.363 -2.526
C 0.122 -0.772 -0.217
H -2.273 0.120 1.803
H -3.452 1.246 1.128
H -2.587 1.650 2.611
H -1.664 2.886 0.641
H -1.312 1.372 -0.165
H 0.020 2.495 2.364
H 1.907 1.245 1.811
H 3.173 0.679 -0.287
H 3.484 -0.937 -2.119
H 1.615 -2.474 -2.753
H -0.815 -0.783 0.315

CCC/C=C/c1cccc(C#N)c1, C12H13N

Rotational constants (GHz): 1.604, 0.309, 0.266

26
C12H13N
C 4.613 0.960 -0.054
C 3.104 1.071 0.099
C 2.370 -0.070 -0.606
C 0.885 0.058 -0.507
C 0.091 -0.837 0.091
C -1.367 -0.741 0.228
C -2.025 -1.563 1.148
C -3.402 -1.494 1.325
C -4.158 -0.604 0.578
C -3.514 0.213 -0.354
C -4.281 1.129 -1.150
N -4.897 1.870 -1.792
C -2.135 0.144 -0.533
H 5.125 1.782 0.444
H 4.980 0.027 0.375
H 4.899 0.976 -1.106
H 2.758 2.024 -0.308
H 2.832 1.068 1.156
H 2.686 -1.027 -0.186
H 2.664 -0.073 -1.660
H 0.454 0.959 -0.932
H 0.546 -1.713 0.541
H -1.443 -2.260 1.736
H -3.885 -2.136 2.047
H -5.229 -0.539 0.701
H -1.671 0.774 -1.278